# Electron affinities of radicals, computed (gas phase, 298.15 K, ±0.5 kcal/mol)

radical	anion	electron affinity (kcal/mol)
N#C[CH]NCC(F)(F)F	N#C[CH-]NCC(F)(F)F	33.1
N#CC[N]CC(F)(F)F	N#CC[N-]CC(F)(F)F	49.7
CN(CN)S(=O)(=O)[C]1c2n[nH]nc2CC1C=NO	CN(CN)S(=O)(=O)[C-]1c2n[nH]nc2CC1C=NO	54.2
COC(=O)[C](O)C(=O)OCCO	COC(=O)[C-](O)C(=O)OCCO	54.8
[CH2]C(=O)Oc1cccnc1C(C)(C)C	[CH2-]C(=O)Oc1cccnc1C(C)(C)C	55.7
CN(CN)S(=O)(=O)C1c2n[nH]nc2CC1C=N[O]	CN(CN)S(=O)(=O)C1c2n[nH]nc2CC1C=N[O-]	55.7
COC(=O)C(O)C(=O)OCC[O]	COC(=O)C(O)C(=O)OCC[O-]	60.3
CO[CH]C(=O)C(=O)S(C)(=O)=O	CO[CH-]C(=O)C(=O)S(C)(=O)=O	61.3
[CH2]S(=O)(=O)C(=O)C(=O)COC	[CH2-]S(=O)(=O)C(=O)C(=O)COC	71.1
COC(=O)C([O])C(=O)OCCO	COC(=O)C([O-])C(=O)OCCO	75.8
ON=C([S])C1CCCCc2nncc(Sc3nnon3)c21	ON=C([S-])C1CCCCc2nncc(Sc3nnon3)c21	87.8
CN(CN)S(=O)(=O)C1C2=N[N]N=C2CC1C=NO	CN(CN)S(=O)(=O)C1c2n[n-]nc2CC1C=NO	90.3